**Geometry of C=C[C@@H]1S[C@H]1OC(=O)c1ccc([C@@H](C)CC#N)nn1, C13H13N3O2S, computed (isolated molecules, Å, at the energy minimum)**

32
C=C[C@@H]1S[C@H]1OC(=O)c1ccc([C@@H](C)CC#N)nn1 C13H13N3O2S
H -3.1411 0.3819 0.3490
C -2.1361 0.3972 0.7427
S -0.8873 -3.1839 -3.5788
H -0.1794 -0.6117 4.7013
C -0.0122 1.3161 3.7282
H 1.4262 -2.3402 -3.3060
C 2.1737 -2.0642 -5.8678
H 0.8980 0.5207 5.5224
C 0.9292 -1.9767 -5.3989
N 0.0229 4.4670 2.2861
C -1.0782 -0.0651 -0.0391
H 1.4050 2.7429 4.5324
C 0.5667 0.1660 4.5473
C -1.3839 -0.5719 -1.4122
C 0.4999 3.5758 2.8476
H 1.4145 -0.2731 4.0240
C -0.4798 0.8319 2.3784
C 0.5952 -2.1633 -3.9773
C -0.5375 -1.4376 -3.3779
H -1.1339 -0.7641 -3.9776
C 1.0438 2.4182 3.5572
H -2.5749 1.2508 2.6686
O -2.5016 -0.6125 -1.8566
N 0.1895 -0.0761 0.3642
C -1.8218 0.8633 1.9976
H 2.3867 -1.9150 -6.9154
N 0.4846 0.3746 1.5763
H 0.0996 -1.7679 -6.0638
H 1.8865 2.0221 2.9916
H -0.8715 1.7402 4.2505
H 3.0059 -2.2860 -5.2134
O -0.2885 -0.9594 -2.0808

Rotational constants (GHz): 0.746, 0.132, 0.127